**Effects of one substituent, computed (gas phase, 298.15 K, from a machine-learned potential, ±2 kJ/mol)**

Bond dissociation enthalpy

substituent	molecule	product	bond dissociation enthalpy (kJ/mol)
nitro	O=[N+]([O-])c1ccc([N+](=O)[O-])[nH]1	O=[N+]([O-])c1[c]cc([N+](=O)[O-])[nH]1 + [H]	511.7
formyl	O=Cc1ccc([N+](=O)[O-])[nH]1	O=Cc1[c]cc([N+](=O)[O-])[nH]1 + [H]	503.5
chloro	O=[N+]([O-])c1ccc(Cl)[nH]1	O=[N+]([O-])c1c[c]c(Cl)[nH]1 + [H]	507.7
isopropyl	CC(C)c1ccc([N+](=O)[O-])[nH]1	CC(C)c1[c]cc([N+](=O)[O-])[nH]1 + [H]	501.4
carbamoyl	NC(=O)c1ccc([N+](=O)[O-])[nH]1	NC(=O)c1[c]cc([N+](=O)[O-])[nH]1 + [H]	499.1
ethynyl	C#Cc1ccc([N+](=O)[O-])[nH]1	C#Cc1[c]cc([N+](=O)[O-])[nH]1 + [H]	505.3
tert-butyl	CC(C)(C)c1ccc([N+](=O)[O-])[nH]1	CC(C)(C)c1[c]cc([N+](=O)[O-])[nH]1 + [H]	499.9
methylthio	CSc1ccc([N+](=O)[O-])[nH]1	CSc1[c]cc([N+](=O)[O-])[nH]1 + [H]	503.7
ethyl	CCc1ccc([N+](=O)[O-])[nH]1	CCc1[c]cc([N+](=O)[O-])[nH]1 + [H]	501.6
vinyl	C=Cc1ccc([N+](=O)[O-])[nH]1	C=Cc1[c]cc([N+](=O)[O-])[nH]1 + [H]	502.5
carboxy	O=C(O)c1ccc([N+](=O)[O-])[nH]1	O=C(O)c1[c]cc([N+](=O)[O-])[nH]1 + [H]	506.0
H	O=[N+]([O-])c1ccc[nH]1	O=[N+]([O-])c1c[c]c[nH]1 + [H]	502.3
cyclopropyl	O=[N+]([O-])c1ccc(C2CC2)[nH]1	O=[N+]([O-])c1c[c]c(C2CC2)[nH]1 + [H]	501.1
trifluoromethyl	O=[N+]([O-])c1ccc(C(F)(F)F)[nH]1	O=[N+]([O-])c1c[c]c(C(F)(F)F)[nH]1 + [H]	506.4
amino	Nc1ccc([N+](=O)[O-])[nH]1	Nc1[c]cc([N+](=O)[O-])[nH]1 + [H]	503.8
aminomethyl	NCc1ccc([N+](=O)[O-])[nH]1	NCc1[c]cc([N+](=O)[O-])[nH]1 + [H]	501.4
phenyl	O=[N+]([O-])c1ccc(-c2ccccc2)[nH]1	O=[N+]([O-])c1c[c]c(-c2ccccc2)[nH]1 + [H]	500.9
methylsulfonyl	CS(=O)(=O)c1ccc([N+](=O)[O-])[nH]1	CS(=O)(=O)c1[c]cc([N+](=O)[O-])[nH]1 + [H]	507.0
mercapto	O=[N+]([O-])c1ccc(S)[nH]1	O=[N+]([O-])c1c[c]c(S)[nH]1 + [H]	504.5
acetyl	CC(=O)c1ccc([N+](=O)[O-])[nH]1	CC(=O)c1[c]cc([N+](=O)[O-])[nH]1 + [H]	501.5

substituent	molecule	product	bond dissociation enthalpy (kJ/mol)
formyl	CC(=O)CCc1cccc(C=O)c1	CC(=O)CCc1[c]c(C=O)ccc1 + [H]	473.8
acetoxy	CC(=O)CCc1cccc(OC(C)=O)c1	CC(=O)CCc1[c]c(OC(C)=O)ccc1 + [H]	470.6
methoxy	COc1cccc(CCC(C)=O)c1	COc1[c]c(CCC(C)=O)ccc1 + [H]	473.2
H	CC(=O)CCc1ccccc1	CC(=O)CCc1[c]cccc1 + [H]	469.3
methylsulfonyl	CC(=O)CCc1cccc(S(C)(=O)=O)c1	CC(=O)CCc1[c]c(S(C)(=O)=O)ccc1 + [H]	476.6
carboxy	CC(=O)CCc1cccc(C(=O)O)c1	CC(=O)CCc1[c]c(C(=O)O)ccc1 + [H]	474.9
chloro	CC(=O)CCc1cccc(Cl)c1	CC(=O)CCc1[c]c(Cl)ccc1 + [H]	476.8
dimethylphosphino	CC(=O)CCc1cccc(P(C)C)c1	CC(=O)CCc1[c]c(P(C)C)ccc1 + [H]	467.2
cyano	CC(=O)CCc1cccc(C#N)c1	CC(=O)CCc1[c]c(C#N)ccc1 + [H]	476.9

Proton affinity

substituent	molecule	product	proton affinity (kJ/mol)
cyclobutyl	N=C(CC1CCC1)OCc1ccc([N+](=O)[O-])cc1	N=C(CC1CCC1)[OH+]Cc1ccc([N+](=O)[O-])cc1	776.4
dihydroxyboryl	N=C(CB(O)O)OCc1ccc([N+](=O)[O-])cc1	N=C(CB(O)O)[OH+]Cc1ccc([N+](=O)[O-])cc1	809.4
ethynyl	C#CCC(=N)OCc1ccc([N+](=O)[O-])cc1	C#CCC(=N)[OH+]Cc1ccc([N+](=O)[O-])cc1	765.6
isopropyl	CC(C)CC(=N)OCc1ccc([N+](=O)[O-])cc1	CC(C)CC(=N)[OH+]Cc1ccc([N+](=O)[O-])cc1	779.2
methoxy	COCC(=N)OCc1ccc([N+](=O)[O-])cc1	COCC(=N)[OH+]Cc1ccc([N+](=O)[O-])cc1	787.4
H	CC(=N)OCc1ccc([N+](=O)[O-])cc1	CC(=N)[OH+]Cc1ccc([N+](=O)[O-])cc1	761.1